Proton affinities, computed (gas phase, 298.15 K, ±0.02 eV):

CC(CN(C)C)[N+](=O)[O-]:

ion formed	atom	proton affinity (eV)
CC(C[NH+](C)C)[N+](=O)[O-]	N	9.766

CC(CN)CC(C)(C)C:

ion formed	atom	proton affinity (eV)
CC(C[NH3+])CC(C)(C)C	N	9.687

CC(CN)CCc1ccccc1:

ion formed	atom	proton affinity (eV)
CC(C[NH3+])CCc1ccccc1	N	10.008